## Calculated geometry (gas phase, Å, at the energy minimum)

24
C7H12ClNO3
H -0.3518 1.8325 -0.3106
C 1.5742 -0.7860 1.8159
C -0.3563 -2.2620 -0.6810
O 1.8232 -1.9358 1.5663
H -0.0875 1.6520 -2.0346
C 1.2298 -0.3471 -0.4894
O -2.2308 -0.4452 -1.2763
H 1.9692 -1.1322 -0.6070
N -0.0496 -0.8469 -0.8596
H -1.0021 -2.5884 -1.4900
C -2.0819 2.2361 -1.5190
H -2.5403 1.9179 -2.4479
C 1.5334 -0.1770 3.1831
H 0.4933 -0.0129 3.4612
H 0.5735 -2.8205 -0.6879
H 2.0340 0.7873 3.1832
H -2.8022 2.1280 -0.7165
O 1.2758 0.1349 0.8701
C -0.8070 1.4733 -1.2339
H -0.8694 -2.4424 0.2627
H 1.4947 0.5189 -1.0836
H 1.9956 -0.8525 3.8934
C -1.1031 -0.0105 -1.1237
Cl -1.7146 3.9785 -1.6748

Structure: CC(=O)OCN(C)C(=O)CCCl

39
C13H19FN4O2
C 0.0110 -2.8409 -1.0985
H 0.5776 -3.5823 0.8214
C -0.0364 0.6742 -1.4019
C 0.4766 -2.6065 0.3401
H -1.0664 -3.0320 -1.1064
O -2.2557 1.6042 -1.5517
C 0.3347 -1.7662 -2.1432
O 2.6717 4.0484 -0.9506
H 1.0781 0.2020 2.7695
H 0.6139 1.3229 0.5489
H 1.3827 -1.4654 -2.0450
N 1.7756 3.0126 -1.0574
H 0.8595 1.0404 -1.9064
H 1.2636 -0.2038 0.0483
H -1.3866 -2.3218 1.3305
H 0.4819 -3.7651 -1.4393
C -0.4384 -1.7850 1.2455
C -0.7688 -0.3212 0.8504
C 0.1136 -1.7057 2.6839
F -0.7510 -2.3940 3.5437
H -1.3752 3.7704 -1.1989
C 0.1210 -0.2356 3.0636
C -1.0669 1.7767 -1.4129
C -0.5770 -0.5343 -2.1620
H 0.0020 -0.1031 4.1367
H 0.2555 -2.2451 -3.1202
H 1.4861 -2.1842 0.3293
C 0.6240 3.6186 -1.0991
H -0.9954 1.4339 2.1544
N -0.6298 3.0907 -1.1990
N 1.9863 5.2364 -0.9279
H -1.5634 -0.7972 -1.7810
H 1.0855 -2.1873 2.7912
H -0.7386 -0.2195 -3.1943
C 0.3467 0.3831 0.0615
N 0.7580 4.9950 -1.0163
C -1.0028 0.3455 2.2120
H -1.9671 0.0355 2.6180
H -1.6862 -0.2942 0.2630

Structure: O=C(Nc1nnon1)[C@@H]1CCCC[C@@H]2[C@@H](CC[C@H]2F)C1